## Computed enthalpies of homolysis of C=CCC(CO)CO (gas phase, 298.15 K, from a machine-learned potential, ±0.5 kcal/mol)

| bond | radicals formed | enthalpy of homolysis (kcal/mol) |
| --- | --- | --- |
| C-H | [CH]=CCC(CO)CO + [H] (hydrogen atom) | 110.9 |
| C-H | C=[C]CC(CO)CO + [H] (hydrogen atom) | 107.6 |
| O-H | C=CCC(C[O])CO + [H] (hydrogen atom) | 106.2 |
| C-C | [CH]=C (vinyl radical) + [CH2]C(CO)CO | 100.8 |
| C-H | C=CC[C](CO)CO + [H] (hydrogen atom) | 98.8 |
| C-H | C=CCC([CH]O)CO + [H] (hydrogen atom) | 96.0 |
| C-O | [CH2]C(CO)CC=C + [OH] (hydroxyl radical) | 95.5 |
| C-C | C=CC[CH]CO + [CH2]O | 87.5 |
| C-H | C=C[CH]C(CO)CO + [H] (hydrogen atom) | 86.8 |
| C-C | [CH2]C=C (allyl radical) + OC[CH]CO | 75.8 |